Reaction thermochemistry, computed (gas phase, 298.15 K, ±3 kJ/mol)

| reaction | type | heat of reaction (kJ/mol) |
| --- | --- | --- |
| CCC1CCC(S)CC1 + ClCl = CC(Cl)C1CCC(S)CC1 + Cl | chlorination of a saturated carbon | -132.0 |
| CCC1CCC(S)CC1 + ClCl = CCC1CCC(S)CC1Cl + Cl | chlorination of a saturated carbon | -129.9 |
| CCC1CCC(S)CC1 + C = CC + CC1CCC(S)CC1 | exchange of groups with methane | 8.8 |
| CCC1CCCCC1 + ClCl = CC(Cl)C1CCCCC1 + Cl | chlorination of a saturated carbon | -132.8 |
| CCC1CCCCC1 + ClCl = CCC1CCC(Cl)CC1 + Cl | chlorination of a saturated carbon | -136.4 |
| CCC1CCCCC1 + C = CC + CC1CCCCC1 | exchange of groups with methane | 8.5 |
| CN(C)C1CCC(CN)CC1 + C = CC1CCC(N(C)C)CC1 + CN | exchange of groups with methane | 17.6 |
| CN(C)C1CCC(CN)CC1 + ClCl = CN(C)C1CCC(C(N)Cl)CC1 + Cl | chlorination of a saturated carbon | -151.8 |
| CN(C)C1CCC(CN)CC1 + ClCl = CN(C)C1CCC(Cl)(CN)CC1 + Cl | chlorination of a saturated carbon | -146.3 |
| CN(C)C1CCC(O)CC1 + ClCl = CN(C)C1CCC(O)CC1Cl + Cl | chlorination of a saturated carbon | -126.5 |
| CN(C)C1CCC(O)CC1 = CN(C)C1CC=CCC1 + O | loss of water | 43.2 |
| CN(C)C1CCC(O)CC1 = CN(C)C1CCC(=O)CC1 + [H][H] | loss of hydrogen from the alcohol | 63.3 |
| CN(C)C1CCC(O)CC1 + ClCl = CN(C)C1CCC(O)(Cl)CC1 + Cl | chlorination of a saturated carbon | -154.2 |
| CN(C)C1CCCCC1 + ClCl = CN(CCl)C1CCCCC1 + Cl | chlorination of a saturated carbon | -147.4 |
| CN(C)C1CCCCC1 + ClCl = CN(C)C1CCCC(Cl)C1 + Cl | chlorination of a saturated carbon | -136.8 |
| COC(=O)C1CCC(C#N)CC1 + O = COC(=O)C1CCC(C(N)=O)CC1 | addition of water to the C≡N bond | -70.5 |
| COC(=O)C1CCC(C#N)CC1 + ClCl = COC(=O)C1(Cl)CCC(C#N)CC1 + Cl | chlorination of a saturated carbon | -122.4 |
| COC(=O)C1CCC(C#N)CC1 + C = C#N + COC(=O)C1CCC(C)CC1 | exchange of groups with methane | 38.6 |
| COC(=O)C1CCC(C#N)CC1 + C = CC1CCC(C#N)CC1 + COC=O | exchange of groups with methane | 34.4 |
| COC(=O)C1CCC(C#N)CC1 + O = CO + N#CC1CCC(C(=O)O)CC1 | hydrolysis of the C(=O)-O bond | 21.2 |
| COC(=O)C1CCC(C#N)CC1 + ClCl = N#CC1CCC(C(=O)OCCl)CC1 + Cl | chlorination of a saturated carbon | -118.7 |
| COC(=O)C1CCC(C(N)=O)CC1 + ClCl = NC(=O)C1CCC(C(=O)OCCl)CC1 + Cl | chlorination of a saturated carbon | -120.1 |
| COC(=O)C1CCC(C(N)=O)CC1 + C = COC(=O)C1CCC(C)CC1 + NC=O | exchange of groups with methane | 32.9 |
| COC(=O)C1CCC(C(N)=O)CC1 + ClCl = COC(=O)C1(Cl)CCC(C(N)=O)CC1 + Cl | chlorination of a saturated carbon | -119.9 |
| COC(=O)C1CCC(C(N)=O)CC1 + O = CO + NC(=O)C1CCC(C(=O)O)CC1 | hydrolysis of the C(=O)-O bond | 20.7 |
| COC(=O)C1CCC(C(N)=O)CC1 + O = COC(=O)C1CCC(C(=O)O)CC1 + N | hydrolysis of the C(=O)-N bond | 3.1 |
| COC(=O)C1CCC(C(N)=O)CC1 + C = CC1CCC(C(N)=O)CC1 + COC=O | exchange of groups with methane | 36.8 |
| COC(=O)C1CCC(C=O)CC1 + C#N = COC(=O)C1CCC(C(O)C#N)CC1 | addition of hydrogen cyanide to the carbonyl group | -58.7 |
| COC(=O)C1CCC(C=O)CC1 + NO = COC(=O)C1CCC(C=NO)CC1 + O | oxime formation | -46.9 |
| COC(=O)C1CCC(C=O)CC1 + O = COC(=O)C1CCC(C(O)O)CC1 | hydration of the carbonyl group | -30.5 |
| COC(=O)C1CCC(C=O)CC1 + OO = COC(=O)C1CCC(C(=O)O)CC1 + O | oxidation of the C(=O)-H group with hydrogen peroxide | -370.2 |
| COC(=O)C1CCC(C=O)CC1 + [H][H] = COC(=O)C1CCC(CO)CC1 | hydrogenation of the C=O bond | -70.5 |
| COC(=O)C1CCC(C=O)CC1 + C = C=O + COC(=O)C1CCC(C)CC1 | exchange of groups with methane | 41.9 |
| COC(=O)C1CCC(C=O)CC1 + ClCl = COC(=O)C1CCC(C=O)CC1Cl + Cl | chlorination of a saturated carbon | -130.8 |
| COC(=O)C1CCC(C=O)CC1 + CN = CN=CC1CCC(C(=O)OC)CC1 + O | imine formation with methylamine | -19.2 |
| COC(=O)C1CCC(CC#N)CC1 + ClCl = COC(=O)C1CCC(Cl)(CC#N)CC1 + Cl | chlorination of a saturated carbon | -133.3 |
| COC(=O)C1CCC(CC#N)CC1 + O = CO + N#CCC1CCC(C(=O)O)CC1 | hydrolysis of the C(=O)-O bond | 20.8 |
| COC(=O)C1CCC(CC#N)CC1 + O = COC(=O)C1CCC(CC(N)=O)CC1 | addition of water to the C≡N bond | -68.9 |
| COC(=O)C1CCC(CC#N)CC1 + ClCl = COC(=O)C1CCC(CC#N)C(Cl)C1 + Cl | chlorination of a saturated carbon | -131.3 |
| COC(=O)C1CCC(CC#N)CC1 + C = C#N + CCC1CCC(C(=O)OC)CC1 | exchange of groups with methane | 46.5 |
| COC(=O)C1CCC(CC#N)CC1 + C = CC#N + COC(=O)C1CCC(C)CC1 | exchange of groups with methane | 10.4 |
| COC(=O)C1CCC(OC(C)=O)CC1 + ClCl = CC(=O)OC1CCC(C(=O)OCCl)CC1 + Cl | chlorination of a saturated carbon | -119.5 |
| COC(=O)C1CCC(OC(C)=O)CC1 + C = CC + COC(=O)C1CCC(OC=O)CC1 | exchange of groups with methane | 41.7 |
| COC(=O)C1CCC(OC(C)=O)CC1 + O = CC(=O)OC1CCC(C(=O)O)CC1 + CO | hydrolysis of the C(=O)-O bond | 20.7 |
| COC(=O)C1CCC(OC(C)=O)CC1 + ClCl = COC(=O)C1(Cl)CCC(OC(C)=O)CC1 + Cl | chlorination of a saturated carbon | -121.4 |
| COC(=O)C1CCC(OC(C)=O)CC1 + O = CC(=O)O + COC(=O)C1CCC(O)CC1 | hydrolysis of the C(=O)-O bond | 17.4 |
| COC(=O)C1CCC(S(C)(=O)=O)CC1 + C = CC1CCC(S(C)(=O)=O)CC1 + COC=O | exchange of groups with methane | 35.5 |
| COC(=O)C1CCC(S(C)(=O)=O)CC1 + ClCl = COC(=O)C1CCC(S(C)(=O)=O)C(Cl)C1 + Cl | chlorination of a saturated carbon | -120.4 |
| COC(=O)C1CCC(S(C)(=O)=O)CC1 + ClCl = COC(=O)C1CCC(S(C)(=O)=O)CC1Cl + Cl | chlorination of a saturated carbon | -129.3 |
| COC(=O)C1CCC(S(C)(=O)=O)CC1 + O = CO + CS(=O)(=O)C1CCC(C(=O)O)CC1 | hydrolysis of the C(=O)-O bond | 21.2 |